**Enthalpies of isomers (calculated, gas phase, 298.15 K, machine-learned potential, ±1.8 kJ/mol)**

**C3H6BBrO3S**

| isomer | ΔH relative to the lowest isomer listed (kJ/mol) |
| --- | --- |
| O=C(CB(O)O)SCBr | 0.0 |
| OB(O)CC(=S)OCBr | 60.5 |
| OB(O)COC(=S)CBr | 73.9 |

**C7H8BrClO**

| isomer | ΔH relative to the lowest isomer listed (kJ/mol) |
| --- | --- |
| ClC[C@@H](Br)Cc1ccco1 | 0.0 |
| Cl[C@@H](Br)CCc1ccco1 | 9.1 |